Conformers, computed (gas phase, atoms numbered as in the SMILES, hydrogens last, ±0.4 kJ/mol)

**C(=N/[C@H]1[C@H]2CC[C@H]2CCC[C@H]1/N=N/c1c[nH]nn1)/c1nnc[nH]1**

| conformer | shape | relative energy (kJ/mol) |
| --- | --- | --- |
| 1 | C1-N2-C3-C4 128°; C10-C11-N12-N13 -81°; N12-N13-C14-C15 -166°; N2-C1-C19-N20 -143°; hydrogen bond N23-H···N12 2.06 Å | 0.00 |
| 2 | C1-N2-C3-C4 132°; C10-C11-N12-N13 -93°; N12-N13-C14-C15 -170°; N2-C1-C19-N20 -146°; hydrogen bond N23-H···N12 2.01 Å | 1.25 |
| 3 | C1-N2-C3-C4 140°; C10-C11-N12-N13 -147°; N12-N13-C14-C15 2°; N2-C1-C19-N20 159° | 14.70 |

**C(=N/[C@H]1[C@@H]2CC[C@H]2CCC[C@H]1/N=N/c1c[nH]nn1)/c1nnc[nH]1**

| conformer | shape | relative energy (kJ/mol) |
| --- | --- | --- |
| 1 | C1-N2-C3-C4 132°; C10-C11-N12-N13 1°; N12-N13-C14-C15 -22°; N2-C1-C19-N20 -150°; hydrogen bond N23-H···N12 2.06 Å | 0.00 |
| 2 | C1-N2-C3-C4 148°; C10-C11-N12-N13 -125°; N12-N13-C14-C15 180°; N2-C1-C19-N20 -19° | 5.54 |
| 3 | C1-N2-C3-C4 159°; C10-C11-N12-N13 -133°; N12-N13-C14-C15 -26°; N2-C1-C19-N20 -45°; hydrogen bond N23-H···N18 2.22 Å | 8.85 |

**C(=N/[C@H]1C[C@H](CCCc2ccccc2)CN1)/c1cc[nH]c1**

| conformer | shape | relative energy (kJ/mol) |
| --- | --- | --- |
| 1 | C1-N2-C3-C4 162°; C4-C5-C6-C7 60°; C5-C6-C7-C8 58°; C6-C7-C8-C9 57°; C7-C8-C9-C10 -111° | 0.00 |
| 2 | C1-N2-C3-C4 88°; C4-C5-C6-C7 172°; C5-C6-C7-C8 179°; C6-C7-C8-C9 -179°; C7-C8-C9-C10 -87° | 0.99 |
| 3 | C1-N2-C3-C4 163°; C4-C5-C6-C7 58°; C5-C6-C7-C8 60°; C6-C7-C8-C9 179°; C7-C8-C9-C10 93° | 1.82 |
| 4 | C1-N2-C3-C4 164°; C4-C5-C6-C7 171°; C5-C6-C7-C8 175°; C6-C7-C8-C9 62°; C7-C8-C9-C10 -101° | 5.38 |
| 5 | C1-N2-C3-C4 156°; C4-C5-C6-C7 70°; C5-C6-C7-C8 65°; C6-C7-C8-C9 58°; C7-C8-C9-C10 -107° | 5.50 |

**C(=N/[C@H]1C[C@@H](CCCc2ccccc2)CN1)/c1cc[nH]c1**

| conformer | shape | relative energy (kJ/mol) |
| --- | --- | --- |
| 1 | C1-N2-C3-C4 158°; C4-C5-C6-C7 -58°; C5-C6-C7-C8 -60°; C6-C7-C8-C9 -178°; C7-C8-C9-C10 93° | 0.00 |
| 2 | C1-N2-C3-C4 159°; C4-C5-C6-C7 175°; C5-C6-C7-C8 62°; C6-C7-C8-C9 177°; C7-C8-C9-C10 -87° | 0.10 |
| 3 | C1-N2-C3-C4 161°; C4-C5-C6-C7 -179°; C5-C6-C7-C8 -180°; C6-C7-C8-C9 65°; C7-C8-C9-C10 77° | 1.69 |
| 4 | C1-N2-C3-C4 158°; C4-C5-C6-C7 -62°; C5-C6-C7-C8 -67°; C6-C7-C8-C9 78°; C7-C8-C9-C10 -119° | 2.18 |
| 5 | C1-N2-C3-C4 159°; C4-C5-C6-C7 177°; C5-C6-C7-C8 80°; C6-C7-C8-C9 -65°; C7-C8-C9-C10 113° | 2.82 |